Relaxed molecules, computed positions (Å). Atoms in the order of the SMILES, hydrogens last

| atom | x (Å) | y (Å) | z (Å) |
| --- | --- | --- | --- |
| C1 | 1.721 | 1.654 | -2.387 |
| C2 | 2.581 | 0.471 | -2.022 |
| O3 | 3.549 | 0.173 | -2.692 |
| C4 | 2.214 | -0.333 | -0.816 |
| C5 | 2.979 | -1.462 | -0.509 |
| C6 | 2.652 | -2.236 | 0.592 |
| C7 | 1.566 | -1.887 | 1.394 |
| C8 | 0.797 | -0.762 | 1.107 |
| C9 | -0.366 | -0.371 | 1.990 |
| C10 | -1.577 | 0.078 | 1.215 |
| C11 | -2.253 | -0.819 | 0.385 |
| C12 | -3.355 | -0.410 | -0.353 |
| C13 | -3.798 | 0.908 | -0.276 |
| C14 | -3.132 | 1.809 | 0.544 |
| C15 | -2.029 | 1.392 | 1.286 |
| C16 | 1.131 | 0.006 | -0.009 |
| H17 | 2.111 | 2.100 | -3.296 |
| H18 | 1.725 | 2.393 | -1.586 |
| H19 | 0.687 | 1.345 | -2.542 |
| H20 | 3.812 | -1.712 | -1.150 |
| H21 | 3.233 | -3.114 | 0.831 |
| H22 | 1.312 | -2.498 | 2.251 |
| H23 | -0.054 | 0.432 | 2.661 |
| H24 | -0.626 | -1.222 | 2.622 |
| H25 | -1.903 | -1.842 | 0.314 |
| H26 | -3.868 | -1.118 | -0.989 |
| H27 | -4.655 | 1.226 | -0.852 |
| H28 | -3.469 | 2.834 | 0.610 |
| H29 | -1.513 | 2.099 | 1.924 |
| H30 | 0.524 | 0.870 | -0.247 |

Bonds of each atom but hydrogen, with their lengths:
C1: C2 1.507, H17 1.085, H18 1.090, H19 1.090
C2: C1 1.507, O3 1.214, C4 1.495
O3: C2 1.214
C4: C2 1.495, C5 1.398, C16 1.393
C5: C4 1.398, C6 1.385, H20 1.080
C6: C5 1.385, C7 1.394, H21 1.080
C7: C6 1.394, C8 1.393, H22 1.083
C8: C7 1.393, C9 1.512, C16 1.395
C9: C8 1.512, C10 1.506, H23 1.092, H24 1.091
C10: C9 1.506, C11 1.397, C15 1.391
C11: C10 1.397, C12 1.388, H25 1.084
C12: C11 1.388, C13 1.393, H26 1.081
C13: C12 1.393, C14 1.388, H27 1.080
C14: C13 1.388, C15 1.393, H28 1.081
C15: C10 1.391, C14 1.393, H29 1.083
C16: C4 1.393, C8 1.395, H30 1.082

Double bond: C2=O3
Aromatic bonds: C4:C5, C4:C16, C5:C6, C6:C7, C7:C8, C8:C16, C10:C11, C10:C15, C11:C12, C12:C13, C13:C14, C14:C15

SMILES: CC(=O)c1cccc(Cc2ccccc2)c1

---

| atom | x (Å) | y (Å) | z (Å) |
| --- | --- | --- | --- |
| C1 | -3.459 | -3.296 | 0.480 |
| C2 | -2.543 | -2.108 | 0.416 |
| C3 | -2.962 | -0.857 | 0.864 |
| C4 | -2.122 | 0.246 | 0.788 |
| C5 | -0.829 | 0.138 | 0.267 |
| C6 | 0.019 | 1.328 | 0.226 |
| C7 | 1.311 | 1.382 | -0.147 |
| C8 | 2.059 | 2.621 | -0.160 |
| C9 | 3.355 | 2.773 | -0.481 |
| C10 | 4.280 | 1.673 | -0.860 |
| Cl11 | 4.686 | 1.760 | -2.614 |
| C12 | -0.411 | -1.118 | -0.185 |
| C13 | -1.255 | -2.217 | -0.110 |
| H14 | -2.910 | -4.223 | 0.326 |
| H15 | -3.960 | -3.353 | 1.445 |
| H16 | -4.231 | -3.234 | -0.288 |
| H17 | -3.956 | -0.744 | 1.280 |
| H18 | -2.468 | 1.209 | 1.143 |
| H19 | -0.457 | 2.251 | 0.542 |
| H20 | 1.815 | 0.475 | -0.458 |
| H21 | 1.501 | 3.510 | 0.115 |
| H22 | 3.780 | 3.768 | -0.480 |
| H23 | 5.229 | 1.752 | -0.339 |
| H24 | 3.861 | 0.688 | -0.693 |
| H25 | 0.576 | -1.243 | -0.606 |
| H26 | -0.907 | -3.178 | -0.467 |

Bonds of each atom but hydrogen, with their lengths:
C1: C2 1.501, H14 1.088, H15 1.089, H16 1.091
C2: C1 1.501, C3 1.393, C13 1.396
C3: C2 1.393, C4 1.389, H17 1.083
C4: C3 1.389, C5 1.398, H18 1.083
C5: C4 1.398, C6 1.462, C12 1.399
C6: C5 1.462, C7 1.346, H19 1.086
C7: C6 1.346, C8 1.447, H20 1.083
C8: C7 1.447, C9 1.344, H21 1.085
C9: C8 1.344, C10 1.486, H22 1.082
C10: C9 1.486, Cl11 1.802, H23 1.085, H24 1.083
Cl11: C10 1.802
C12: C5 1.399, C13 1.388, H25 1.080
C13: C2 1.396, C12 1.388, H26 1.083

Double bonds: C6=C7, C8=C9
Aromatic bonds: C2:C3, C2:C13, C3:C4, C4:C5, C5:C12, C12:C13

SMILES: Cc1ccc(/C=C/C=C\CCl)cc1